Relaxed molecules, computed positions (Å). Atoms in the order of the SMILES, hydrogens last

COS(=O)(=O)OCC(F)F:

atom  x (Å)   y (Å)   z (Å)
C1    1.815   1.443   -0.313
O2    1.233   0.492   -1.236
S3    1.162   -0.991  -0.747
O4    0.645   -1.724  -1.837
O5    2.350   -1.345  -0.072
O6    0.066   -0.902  0.386
C7    -1.275  -0.655  -0.060
C8    -2.018  -0.148  1.148
F9    -1.535  1.067   1.503
F10   -3.319  0.007   0.810
H11   1.219   1.484   0.595
H12   1.779   2.392   -0.834
H13   2.837   1.156   -0.091
H14   -1.719  -1.577  -0.427
H15   -1.292  0.109   -0.836
H16   -1.949  -0.808  2.011

Double bonds: S3=O4, S3=O5

C[S@@](=O)C[C@@H](N)C#N:

atom  x (Å)   y (Å)   z (Å)
C1    0.699   -2.521  -0.319
S2    -0.472  -1.390  0.431
O3    0.001   -1.127  1.814
C4    -0.013  0.046   -0.568
C5    -0.646  1.303   0.034
N6    0.153   1.749   1.167
C7    -0.678  2.363   -0.987
N8    -0.717  3.181   -1.802
H9    0.573   -3.479  0.177
H10   0.481   -2.617  -1.381
H11   1.704   -2.140  -0.152
H12   -0.383  -0.141  -1.576
H13   1.072   0.155   -0.572
H14   -1.693  1.081   0.282
H15   0.200   0.992   1.841
H16   -0.281  2.547   1.612

Double bond: S2=O3
Triple bond: C7#N8

C=C(C)C[C@@H](Br)P(C)C:

atom  x (Å)   y (Å)   z (Å)
C1    -2.503  -1.012  -0.540
C2    -1.524  -1.119  0.360
C3    -1.761  -0.923  1.827
C4    -0.121  -1.473  -0.061
C5    0.925   -0.455  0.398
Br6   2.686   -1.117  -0.202
P7    0.515   1.276   -0.097
C8    0.679   1.177   -1.917
C9    2.069   2.144   0.331
H10   -3.516  -0.782  -0.240
H11   -2.314  -1.154  -1.596
H12   -1.259  -0.022  2.183
H13   -2.822  -0.823  2.042
H14   -1.369  -1.766  2.399
H15   0.151   -2.444  0.359
H16   -0.073  -1.570  -1.146
H17   1.018   -0.463  1.484
H18   0.623   2.189   -2.318
H19   1.624   0.723   -2.217
H20   -0.150  0.609   -2.335
H21   2.935   1.716   -0.171
H22   2.224   2.102   1.408
H23   1.965   3.191   0.049

Double bond: C1=C2